A relaxed molecule: calculated positions (Å); atoms in the order of the SMILES, hydrogens last

**CC(=O)/C=N\C(C)=O**

Bonds of each atom but hydrogen, with their lengths:
C1: C2 1.500, H9 1.084, H10 1.091, H11 1.091
C2: C1 1.500, O3 1.208, C4 1.514
O3: C2 1.208
C4: C2 1.514, N5 1.266, H12 1.087
N5: C4 1.266, C6 1.419
C6: N5 1.419, C7 1.500, O8 1.205
C7: C6 1.500, H13 1.084, H14 1.086, H15 1.089
O8: C6 1.205

C4=N5 Z: C2 and C6 on the same side

15
CC(=O)/C=N\C(C)=O
C 0.989 0.000 -2.462
C 0.285 0.063 -1.139
O -0.741 0.672 -0.951
C 0.921 -0.710 -0.003
N 0.657 -0.516 1.220
C -0.202 0.524 1.661
C -1.579 0.060 2.035
O 0.232 1.632 1.849
H 0.450 0.585 -3.199
H 1.067 -1.037 -2.793
H 2.005 0.381 -2.353
H 1.639 -1.484 -0.262
H -2.182 0.924 2.291
H -2.030 -0.484 1.210
H -1.510 -0.609 2.892